**Conformers of O=CC(=O)CC(=O)C(=O)O (computed, isolated molecules, atoms numbered as in the SMILES, hydrogens last, ±0.4 kJ/mol)**

conformer: shape, energy above the lowest (kJ/mol)
- 1: O1-C2-C3-O4 175°; C2-C3-C5-C6 -38°; C3-C5-C6-O7 142°; C5-C6-C8-O9 2°; C6-C8-O10-H14 -1°; hydrogen bond O10-H···O7 2.05 Å, 0.00
- 2: O1-C2-C3-O4 169°; C2-C3-C5-C6 -124°; C3-C5-C6-O7 -132°; C5-C6-C8-O9 -2°; C6-C8-O10-H14 1°; hydrogen bond O10-H···O7 2.06 Å, 1.83
- 3: O1-C2-C3-O4 175°; C2-C3-C5-C6 -64°; C3-C5-C6-O7 -16°; C5-C6-C8-O9 0°; C6-C8-O10-H14 1°; hydrogen bond O10-H···O7 2.05 Å, 4.87
- 4: O1-C2-C3-O4 177°; C2-C3-C5-C6 -38°; C3-C5-C6-O7 141°; C5-C6-C8-O9 3°; C6-C8-O10-H14 -180°, 11.52